Computed tautomers (gas phase, 298.15 K, ±0.018 eV)

{"tautomer_a": "OCc1ccccc1S", "tautomer_b": "OCC1=CC=CCC1=S", "delta_h_a_to_b_ev": 1.047, "delta_g_a_to_b_ev": 1.030}